Distorted molecules, calculated positions (Å) and forces (eV/Å, ±0.009). Atoms in the order of the SMILES, hydrogens last

CN(C)[C@H]1CC[C@H](C=O)C1=O

Energy above the relaxed shape: 5.134 eV

atom x y z Fx Fy Fz
C1 -2.215 0.364 1.399 -2.680 0.057 4.438
N2 -1.266 0.960 0.636 4.297 2.849 -2.587
C3 -0.702 2.275 1.338 -3.886 -3.006 -2.935
C4 -0.064 0.026 0.256 -2.957 0.623 -0.092
C5 -0.563 -1.410 -0.218 0.341 5.274 0.387
C6 0.645 -1.913 -0.738 6.814 3.409 2.729
C7 1.484 -0.599 -1.611 -11.372 -5.718 -0.210
C8 2.755 -0.654 -1.767 15.319 0.733 2.674
O9 3.630 -1.431 -1.179 -3.793 1.967 -2.607
C10 0.847 0.471 -0.932 -1.514 3.025 2.433
O11 1.019 1.618 -1.231 0.008 1.071 -0.190
H12 -2.699 -0.515 0.907 0.365 0.701 0.704
H13 -1.761 0.128 2.487 -1.052 -0.391 -1.709
H14 -3.048 1.189 1.710 1.626 -1.986 -1.042
H15 -0.283 2.016 2.210 1.775 -0.832 3.299
H16 -1.486 2.982 1.460 -0.962 0.209 0.281
H17 -0.100 2.655 0.630 2.605 1.307 -1.986
H18 0.510 -0.010 1.160 0.920 -0.501 0.534
H19 -1.213 -1.112 -1.023 -1.169 -0.701 0.057
H20 -0.865 -1.921 0.627 -1.476 -1.247 1.158
H21 1.386 -2.253 0.103 -1.216 0.692 -1.616
H22 0.505 -2.641 -1.332 -0.491 -5.344 -4.434
H23 1.041 -0.614 -2.657 0.065 0.095 0.909
H24 3.315 0.390 -2.089 -1.566 -2.286 -0.197

Bond to hydrogen, length, relaxed length, force on H away from its neighbour:
C1–H12 1.118 1.087 -1.019
C1–H13 1.202 1.101 -1.867
C1–H14 1.213 1.089 -2.735
C3–H15 1.002 1.101 3.830
C3–H16 1.063 1.089 0.881
C3–H17 1.004 1.084 3.457
C4–H18 1.071 1.111 0.960
C5–H19 1.077 1.093 0.469
C5–H20 1.033 1.087 1.996
C6–H21 1.171 1.090 -2.130
C6–H22 0.950 1.086 6.940
C7–H23 1.136 1.094 -0.864
C8–H24 1.228 1.102 -2.607

C#C[C@H](C=C)C[C@@H](C=C)COC

Energy above the relaxed shape: 6.202 eV

atom x y z Fx Fy Fz
C1 0.943 0.586 3.003 16.282 -0.838 16.893
C2 0.193 0.565 2.238 -11.891 0.819 -12.103
C3 -0.649 0.726 1.165 -5.928 -2.418 -0.515
C4 -2.201 0.777 1.508 11.619 -0.210 13.323
C5 -2.550 0.914 2.807 3.286 -1.156 1.724
C6 -0.708 -0.511 0.362 0.093 -4.060 -2.453
C7 0.611 -0.889 -0.351 0.475 -1.046 1.394
C8 0.465 -2.132 -1.242 2.422 1.178 1.883
C9 1.283 -3.180 -1.057 -2.482 -1.608 -0.880
C10 1.200 0.271 -1.083 -0.024 2.140 0.223
O11 0.294 0.869 -2.083 -0.980 -5.524 4.968
C12 0.772 1.900 -2.668 -1.303 0.476 -8.713
H13 1.743 0.436 3.831 -2.108 0.593 -2.159
H14 -0.557 1.579 0.610 1.087 2.050 -1.544
H15 -2.835 0.888 0.932 -10.221 1.660 -10.699
H16 -1.784 0.766 3.761 -1.721 0.566 -2.911
H17 -3.521 1.028 3.161 -1.735 0.147 0.119
H18 -1.394 -0.403 -0.526 0.233 0.117 1.063
H19 -1.111 -1.506 0.942 0.974 2.675 -1.005
H20 1.489 -1.123 0.403 -1.818 0.211 -1.062
H21 -0.045 -2.101 -2.159 -1.040 0.354 -0.887
H22 0.955 -3.998 -1.747 1.222 0.307 0.626
H23 1.772 -3.454 -0.132 0.381 0.378 -0.159
H24 2.071 -0.186 -1.560 0.321 0.877 -0.350
H25 1.482 1.133 -0.314 -0.244 -1.731 -1.607
H26 1.618 1.612 -3.380 -0.631 0.836 0.794
H27 -0.184 2.225 -3.374 2.403 -0.534 0.879
H28 0.897 2.771 -2.225 1.329 3.743 3.159

Bond to hydrogen, length, relaxed length, force on H away from its neighbour:
C1–H13 1.161 1.063 -3.069
C3–H14 1.022 1.094 2.648
C4–H15 0.864 1.085 14.850
C5–H16 1.232 1.081 -3.391
C5–H17 1.040 1.080 1.677
C6–H18 1.127 1.091 -0.968
C6–H19 1.220 1.091 -2.981
C7–H20 1.181 1.093 -2.072
C8–H21 1.050 1.085 1.291
C9–H22 1.119 1.080 -0.968
C9–H23 1.082 1.082 -0.059
C10–H24 1.093 1.096 0.042
C10–H25 1.189 1.099 -2.352
C12–H26 1.143 1.094 -1.173
C12–H27 1.232 1.086 -2.509
C12–H28 0.985 1.095 4.898

CC/C=C\C=C\CCO

Energy above the relaxed shape: 0.590 eV

atom x y z Fx Fy Fz
C1 2.315 2.455 1.722 -0.002 -0.017 0.009
C2 2.290 1.376 0.639 -0.027 -0.009 -0.022
C3 1.389 1.758 -0.494 -0.014 -0.010 0.006
C4 0.222 1.186 -0.830 0.079 -0.008 0.032
C5 -0.400 0.048 -0.172 0.073 0.216 -0.182
C6 -1.580 -0.465 -0.551 0.329 -0.838 1.327
C7 -2.164 -1.690 0.188 -4.927 2.448 -8.188
C8 -2.161 -2.864 -0.857 0.483 0.083 1.308
O9 -0.830 -3.272 -1.107 0.079 -0.137 -0.187
H10 2.620 3.414 1.305 0.003 0.008 -0.003
H11 3.012 2.195 2.517 -0.002 0.004 0.002
H12 1.325 2.580 2.159 0.009 0.003 -0.002
H13 3.301 1.234 0.252 0.008 0.001 0.002
H14 1.987 0.424 1.074 0.003 0.009 0.002
H15 1.713 2.613 -1.078 0.008 0.026 -0.009
H16 -0.326 1.600 -1.669 -0.011 0.007 -0.016
H17 0.107 -0.399 0.675 0.017 0.014 0.010
H18 -2.093 -0.020 -1.400 -0.188 -0.256 0.112
H19 -3.272 -1.449 0.302 1.273 -0.366 0.472
H20 -1.720 -1.910 1.010 2.848 -1.406 5.188
H21 -2.657 -3.720 -0.401 0.006 -0.111 -0.103
H22 -2.679 -2.635 -1.794 -0.031 0.344 0.232
H23 -0.338 -2.492 -1.380 -0.017 -0.004 0.009

Bond to hydrogen, length, relaxed length, force on H away from its neighbour:
C1–H10 1.089 1.089 0.009
C1–H11 1.089 1.089 -0.001
C1–H12 1.089 1.089 -0.009
C2–H13 1.092 1.092 0.007
C2–H14 1.090 1.090 -0.008
C3–H15 1.085 1.085 0.028
C4–H16 1.084 1.084 0.021
C5–H17 1.084 1.084 0.010
C6–H18 1.087 1.087 -0.104
C7–H19 1.140 1.092 -1.268
C7–H20 0.960 1.091 6.083
C8–H21 1.089 1.089 0.041
C8–H22 1.095 1.095 -0.112
O9–H23 0.962 0.962 -0.014

C=C(CO/C=C/C#N)CC(C)=O

Energy above the relaxed shape: 2.022 eV

atom x y z Fx Fy Fz
C1 0.989 2.304 -1.141 -5.348 1.687 3.633
C2 0.305 1.292 -0.500 2.456 2.239 -2.404
C3 0.883 -0.039 -0.626 0.286 0.154 -1.610
O4 -0.129 -0.864 -1.128 -0.863 -2.970 -0.389
C5 0.138 -2.211 -1.271 3.422 1.145 1.109
C6 1.351 -2.822 -1.020 0.901 4.148 0.868
C7 1.582 -4.174 -1.207 -0.645 1.020 0.022
N8 1.705 -5.292 -1.382 0.444 -2.481 -0.337
C9 -0.960 1.434 0.207 1.591 3.397 1.533
C10 -0.795 1.126 1.709 -11.889 2.301 -4.860
C11 -2.158 1.177 2.486 1.297 -0.451 -3.499
O12 0.149 0.769 2.145 10.470 -3.409 5.110
H13 0.574 3.388 -0.999 0.878 -2.066 -0.408
H14 1.807 2.205 -1.712 2.836 -0.646 -1.800
H15 1.715 -0.035 -1.309 0.389 0.079 -0.497
H16 1.271 -0.328 0.286 0.438 -1.185 2.162
H17 -0.602 -2.838 -1.638 -1.850 -0.372 -0.591
H18 2.288 -2.194 -0.668 -2.156 -1.354 -0.703
H19 -1.174 2.538 0.181 -0.391 -0.939 -0.105
H20 -1.684 0.903 -0.299 -1.902 -1.140 -0.566
H21 -1.983 0.972 3.452 0.398 -0.609 3.447
H22 -2.600 2.097 2.315 -0.775 2.072 0.046
H23 -2.860 0.489 2.045 0.011 -0.620 -0.161

Bond to hydrogen, length, relaxed length, force on H away from its neighbour:
C1–H13 1.169 1.081 -2.276
C1–H14 1.002 1.082 3.403
C3–H15 1.076 1.091 0.616
C3–H16 1.032 1.091 2.406
C5–H17 1.037 1.081 1.754
C6–H18 1.182 1.078 -2.639
C9–H19 1.125 1.092 -0.845
C9–H20 1.031 1.094 2.201
C11–H21 1.003 1.086 3.514
C11–H22 1.035 1.088 2.165
C11–H23 1.077 1.091 0.455

CC(=O)N[C@](O)(C#N)CO

Energy above the relaxed shape: 0.727 eV

atom x y z Fx Fy Fz
C1 -1.690 0.496 2.162 -1.813 -3.486 1.218
C2 -1.335 0.349 0.741 1.160 -0.617 -1.543
O3 -2.078 0.675 -0.179 0.349 -0.017 0.401
N4 -0.088 -0.229 0.469 -0.931 0.396 -0.475
C5 0.424 -0.232 -0.924 -1.338 0.999 0.987
O6 0.311 1.047 -1.512 -2.610 0.400 0.073
C7 -0.311 -1.249 -1.735 -0.432 -0.899 -0.509
N8 -0.842 -2.065 -2.385 0.748 1.123 0.881
C9 1.886 -0.539 -0.842 0.734 -2.140 -4.223
O10 2.607 0.357 -0.137 0.947 0.246 1.846
H11 -1.621 1.500 2.462 -0.279 1.205 0.476
H12 -1.094 -0.171 2.841 -0.138 0.847 -0.726
H13 -2.764 0.018 2.268 1.869 1.542 -0.180
H14 0.627 -0.165 1.180 -0.097 -0.022 -0.063
H15 -0.703 1.311 -1.457 2.762 -0.942 -0.006
H16 2.020 -1.588 -0.499 0.057 0.884 0.381
H17 2.246 -0.607 -1.969 -0.655 0.245 1.950
H18 2.573 1.238 -0.494 -0.334 0.233 -0.487

Bond to hydrogen, length, relaxed length, force on H away from its neighbour:
C1–H11 1.050 1.088 1.270
C1–H12 1.123 1.086 -1.015
C1–H13 1.180 1.086 -2.341
N4–H14 1.010 1.008 -0.114
O6–H15 1.049 0.970 -2.907
C9–H16 1.112 1.087 -0.710
C9–H17 1.185 1.091 -2.068
O10–H18 0.951 0.962 0.411

CN(Cc1ccc(N)cc1)C(=O)C[S@](C)=O

Energy above the relaxed shape: 7.128 eV

atom x y z Fx Fy Fz
C1 -1.766 1.268 -1.171 -7.156 -8.365 3.709
N2 -1.552 0.830 0.250 -2.462 -3.811 0.849
C3 -0.491 1.359 1.042 -2.356 3.181 -3.455
C4 0.842 1.213 0.476 0.863 -4.791 -0.811
C5 1.349 0.033 -0.323 -12.814 1.073 3.285
C6 2.489 -0.069 -0.760 9.376 0.216 -1.982
C7 3.570 0.929 -0.327 -0.405 -4.693 -4.261
N8 4.829 0.659 -1.034 -2.455 6.989 2.723
C9 3.175 1.991 0.370 0.012 0.027 0.922
C10 1.812 1.971 0.864 3.285 7.784 1.430
C11 -2.400 -0.445 1.014 4.380 3.675 -5.936
O12 -1.936 -0.834 2.020 -0.259 -0.536 2.372
C13 -3.252 -1.180 0.032 1.331 1.739 -2.603
S14 -2.473 -2.570 -1.043 2.063 1.828 3.267
C15 -1.759 -3.472 0.587 0.438 5.834 -1.410
O16 -1.261 -1.858 -1.588 -0.987 -1.126 -0.338
H17 -1.157 1.933 -1.439 5.187 4.908 -2.332
H18 -1.826 0.224 -1.692 0.707 2.524 -0.137
H19 -2.806 1.646 -1.135 0.522 0.270 -0.657
H20 -0.761 1.024 1.968 0.491 -0.689 2.902
H21 -0.732 2.461 0.908 0.725 -0.573 1.195
H22 0.435 -0.653 -0.612 2.175 1.001 0.336
H23 2.677 -0.898 -1.443 0.699 0.326 0.203
H24 5.489 1.155 -0.455 0.749 -0.005 -0.496
H25 5.129 -0.203 -1.165 0.866 -5.040 -0.428
H26 3.870 2.805 0.588 -0.422 -0.244 0.174
H27 1.637 3.084 1.368 -0.185 -3.120 -0.729
H28 -3.737 -0.525 -0.711 0.355 -0.139 0.431
H29 -3.936 -1.510 0.665 -3.664 -2.400 2.167
H30 -1.164 -2.659 1.139 -0.123 -1.724 -1.401
H31 -2.531 -3.667 1.186 -3.382 -0.848 2.271
H32 -1.452 -4.311 0.154 2.447 -3.271 -1.259

Bond to hydrogen, length, relaxed length, force on H away from its neighbour:
C1–H17 0.941 1.087 7.492
C1–H18 1.168 1.086 -2.231
C1–H19 1.107 1.091 -0.420
C3–H20 1.021 1.087 2.728
C3–H21 1.136 1.093 -0.851
C5–H22 1.179 1.083 -2.351
C6–H23 1.090 1.082 -0.254
N8–H24 1.008 1.006 0.203
N8–H25 0.922 1.006 5.054
C9–H26 1.092 1.082 -0.416
C10–H27 1.234 1.083 -3.085
C13–H28 1.103 1.087 -0.529
C13–H29 0.989 1.089 4.723
C15–H30 1.149 1.086 -1.957
C15–H31 0.996 1.088 4.152
C15–H32 0.993 1.088 4.070